Heats of reaction (computed, gas phase, 298.15 K, ±0.02 eV)

| reaction | type | heat of reaction (eV) | ΔG (eV) |
| --- | --- | --- | --- |
| C=C(O)CCCO + Cl -> OCCCC(O)CCl | addition of hydrogen chloride to the C=C bond | -0.457 | 0.011 |
| C=C(O)CCCl + ClCl -> C=C(O)CC(Cl)Cl + Cl | chlorination of a saturated carbon | -1.180 | -1.152 |